**Computed tautomeric equilibria (isolated molecules, 298.15 K, ±0.3 to 0.9 kcal/mol)**

tautomer A	tautomer B	ΔH (A to B) (kcal/mol)	ΔG (A to B) (kcal/mol)	B at equilibrium (%)
CN(C)c1cncc(C(O)=Nc2cncnc2)c1	CN(C)c1cncc(C(=O)Nc2cncnc2)c1	-10.8	-10.6	>99
CCOc1nc2[nH]snc-2c(=N)c1C(=O)N=c1nno[nH]1	CCOc1nc2nsnc2c(N)c1C(=O)Nc1nnon1	-66.9	-66.3	>99
CCOc1nc2[nH]snc-2c(=N)c1C(=O)Nc1nnon1	CCOc1nc2nsnc2c(N)c1C(=O)Nc1nnon1	-42.3	-41.5	>99
CCOc1[nH]c2nsnc2c(=N)c1C(=O)N=c1nno[nH]1	CCOc1nc2nsnc2c(N)c1C(=O)Nc1nnon1	-49.4	-48.6	>99
NN(C(F)F)C(N=c1ccs[nH]1)C1CC1CO	NN(C(F)F)C(Nc1ccsn1)C1CC1CO	-20.0	-18.6	>99
C#CCC([SiH3])N=O	C#CCC([SiH3])=NO	-15.6	-15.3	>99
O=[N+]([O-])C1C=NC(F)=N1	O=[N+]([O-])c1c[nH]c(F)n1	-15.5	-15.2	>99
O=[N+]([O-])c1cnc(F)[nH]1	O=[N+]([O-])c1c[nH]c(F)n1	0.4	0.3	39
[O-][N+](O)=C1C=NC(F)=N1	O=[N+]([O-])c1c[nH]c(F)n1	-12.8	-13.2	>99
CC(=O)C=CC(=CO)C1CO1	CC(=O)C=CC(C=O)C1CO1	3.8	2.7	1
CC(=O)CC=C(C=O)C1CO1	CC(=O)C=CC(C=O)C1CO1	5.4	4.3	<1
CC(O)=CC=C(C=O)C1CO1	CC(=O)C=CC(C=O)C1CO1	-1.5	-2.0	97
C=C(O)CC=C(C=O)C1CO1	CC(=O)C=CC(C=O)C1CO1	-7.7	-8.7	>99
CP(C)CC(=O)CC1CO1	CP(C)C=C(O)CC1CO1	7.2	6.7	<1
CP(C)CC(O)=CC1CO1	CP(C)C=C(O)CC1CO1	0.1	-0.7	75
CC(O)=NCC(N)Cc1ccccc1	CC(=O)NCC(N)Cc1ccccc1	-11.6	-12.4	>99
C=C(O)NCC(N)Cc1ccccc1	CC(=O)NCC(N)Cc1ccccc1	-24.7	-25.2	>99